Enthalpies of homolysis, calculated (gas phase, 298.15 K, some bonds left out, machine-learned potential, ±0.5 kcal/mol)

N#CNC(=O)O:

| bond | radicals formed | enthalpy of homolysis (kcal/mol) |
| --- | --- | --- |
| C-N | N#C[NH] + O=[C]O | 86.7 |
| N-H | N#C[N]C(=O)O + [H] (hydrogen atom) | 102.4 |
| C-O | N#CN[C]=O + [OH] (hydroxyl radical) | 111.2 |
| O-H | N#CNC([O])=O + [H] (hydrogen atom) | 112.5 |
| C-N | [C]#N + [NH]C(=O)O | 117.7 |

NC(=O)N(C(=O)O)c1ccccc1:

| bond | radicals formed | enthalpy of homolysis (kcal/mol) |
| --- | --- | --- |
| C-N | N[C]=O + O=C(O)[N]c1ccccc1 | 87.6 |
| C-N | NC(=O)[N]c1ccccc1 + O=[C]O | 88.1 |
| C-N | [NH2] (amino radical) + O=[C]N(C(=O)O)c1ccccc1 | 104.4 |
| C-N | NC(=O)[N]C(=O)O + [c]1ccccc1 (phenyl radical) | 110.9 |
| C-O | NC(=O)N([C]=O)c1ccccc1 + [OH] (hydroxyl radical) | 111.1 |
| O-H | NC(=O)N(C([O])=O)c1ccccc1 + [H] (hydrogen atom) | 111.7 |
| C-H | NC(=O)N(C(=O)O)c1c[c]ccc1 + [H] (hydrogen atom) | 113.3 |
| C-H | NC(=O)N(C(=O)O)c1cc[c]cc1 + [H] (hydrogen atom) | 113.4 |
| N-H | [NH]C(=O)N(C(=O)O)c1ccccc1 + [H] (hydrogen atom) | 113.5 |
| C-H | NC(=O)N(C(=O)O)c1[c]cccc1 + [H] (hydrogen atom) | 114.5 |

NC(=O)N(C(=O)O)c1ccco1:

| bond | radicals formed | enthalpy of homolysis (kcal/mol) |
| --- | --- | --- |
| C-N | N[C]=O + O=C(O)[N]c1ccco1 | 74.2 |
| C-N | NC(=O)[N]c1ccco1 + O=[C]O | 75.6 |
| C-N | [NH2] (amino radical) + O=[C]N(C(=O)O)c1ccco1 | 105.4 |
| C-O | NC(=O)N([C]=O)c1ccco1 + [OH] (hydroxyl radical) | 111.3 |
| N-H | [NH]C(=O)N(C(=O)O)c1ccco1 + [H] (hydrogen atom) | 113.6 |
| O-H | NC(=O)N(C([O])=O)c1ccco1 + [H] (hydrogen atom) | 114.4 |
| C-N | NC(=O)[N]C(=O)O + [c]1ccco1 | 117.9 |
| C-H | NC(=O)N(C(=O)O)c1cc[c]o1 + [H] (hydrogen atom) | 120.1 |
| C-H | NC(=O)N(C(=O)O)c1c[c]co1 + [H] (hydrogen atom) | 120.3 |
| C-H | NC(=O)N(C(=O)O)c1[c]cco1 + [H] (hydrogen atom) | 121.0 |

NCN(B(O)O)C(=O)O:

| bond | radicals formed | enthalpy of homolysis (kcal/mol) |
| --- | --- | --- |
| C-N | [NH2] (amino radical) + [CH2]N(B(O)O)C(=O)O | 84.2 |
| C-H | N[CH]N(B(O)O)C(=O)O + [H] (hydrogen atom) | 93.7 |
| C-N | [CH2]N + O=C(O)[N]B(O)O | 97.2 |
| N-H | [NH]CN(B(O)O)C(=O)O + [H] (hydrogen atom) | 101.4 |
| C-O | NCN([C]=O)B(O)O + [OH] (hydroxyl radical) | 109.2 |
| O-H | NCN(B(O)O)C([O])=O + [H] (hydrogen atom) | 109.7 |
| C-N | NC[N]B(O)O + O=[C]O | 111.2 |
| O-H | NCN(B([O])O)C(=O)O + [H] (hydrogen atom) | 120.9 |
| B-N | NC[N]C(=O)O + O[B]O | 133.2 |
| B-O | NCN([B]O)C(=O)O + [OH] (hydroxyl radical) | 150.9 |

NCNC(=O)O:

| bond | radicals formed | enthalpy of homolysis (kcal/mol) |
| --- | --- | --- |
| C-N | [NH2] (amino radical) + [CH2]NC(=O)O | 83.8 |
| C-N | [CH2]N + [NH]C(=O)O | 93.7 |
| C-H | N[CH]NC(=O)O + [H] (hydrogen atom) | 94.4 |
| C-N | [NH]CN + O=[C]O | 102.0 |
| N-H | [NH]CNC(=O)O + [H] (hydrogen atom) | 102.4 |
| C-O | NCN[C]=O + [OH] (hydroxyl radical) | 109.4 |
| N-H | NC[N]C(=O)O + [H] (hydrogen atom) | 109.5 |
| O-H | NCNC([O])=O + [H] (hydrogen atom) | 110.7 |

Nc1ccc(N(CO)C(=O)O)cc1:

| bond | radicals formed | enthalpy of homolysis (kcal/mol) |
| --- | --- | --- |
| C-N | Nc1ccc([N]C(=O)O)cc1 + [CH2]O | 77.3 |
| C-N | Nc1ccc([N]CO)cc1 + O=[C]O | 84.7 |
| N-H | [NH]c1ccc(N(CO)C(=O)O)cc1 + [H] (hydrogen atom) | 90.3 |
| C-O | [CH2]N(C(=O)O)c1ccc(N)cc1 + [OH] (hydroxyl radical) | 94.0 |
| C-H | Nc1ccc(N([CH]O)C(=O)O)cc1 + [H] (hydrogen atom) | 94.2 |
| C-N | [NH2] (amino radical) + O=C(O)N(CO)c1cc[c]cc1 | 104.5 |
| C-N | Nc1cc[c]cc1 + O=C(O)[N]CO | 107.0 |
| O-H | Nc1ccc(N(C[O])C(=O)O)cc1 + [H] (hydrogen atom) | 107.6 |
| C-O | Nc1ccc(N([C]=O)CO)cc1 + [OH] (hydroxyl radical) | 108.7 |
| C-H | Nc1[c]cc(N(CO)C(=O)O)cc1 + [H] (hydrogen atom) | 113.3 |
| C-H | Nc1c[c]c(N(CO)C(=O)O)cc1 + [H] (hydrogen atom) | 114.3 |

Nc1ccc(N(O)C(=O)O)cc1:

| bond | radicals formed | enthalpy of homolysis (kcal/mol) |
| --- | --- | --- |
| N-O | Nc1ccc([N]C(=O)O)cc1 + [OH] (hydroxyl radical) | 47.4 |
| C-N | Nc1ccc([N]O)cc1 + O=[C]O | 65.2 |
| O-H | Nc1ccc(N([O])C(=O)O)cc1 + [H] (hydrogen atom) | 70.5 |
| C-N | Nc1cc[c]cc1 + O=C(O)[N]O | 83.1 |
| N-H | [NH]c1ccc(N(O)C(=O)O)cc1 + [H] (hydrogen atom) | 89.0 |
| C-N | [NH2] (amino radical) + O=C(O)N(O)c1cc[c]cc1 | 104.4 |
| C-O | Nc1ccc(N(O)[C]=O)cc1 + [OH] (hydroxyl radical) | 106.0 |
| C-H | Nc1c[c]c(N(O)C(=O)O)cc1 + [H] (hydrogen atom) | 112.7 |
| C-H | Nc1[c]cc(N(O)C(=O)O)cc1 + [H] (hydrogen atom) | 113.3 |